Calculated bond strengths of CS(=O)(=O)CCN (gas phase, 298.15 K, ±0.019 eV)

bond: radicals formed | bond dissociation enthalpy (eV)
C-S: [CH3] + NCC[S](=O)=O | 3.110
C-S: C[S](=O)=O + [CH2]CN | 3.170
C-N: [CH2]CS(C)(=O)=O + [NH2] | 3.705
C-C: [CH2]S(C)(=O)=O + [CH2]N | 3.738
C-H: CS(=O)(=O)C[CH]N + [H] | 3.831
N-H: CS(=O)(=O)CC[NH] + [H] | 4.317
C-H: CS(=O)(=O)[CH]CN + [H] | 4.422
C-H: [CH2]S(=O)(=O)CCN + [H] | 4.539